Conformers (computed, isolated molecules, atoms numbered as in the SMILES, hydrogens last, ±0.1 kcal/mol)

**C=C(C)C[SiH2]c1ccc(C)cc1**

conformer: shape, energy above the lowest (kcal/mol)
1: C1-C2-C4-Si5 85°; C2-C4-Si5-C6 50°; C4-Si5-C6-C7 86°, 0.00
2: C1-C2-C4-Si5 92°; C2-C4-Si5-C6 -68°; C4-Si5-C6-C7 82°, 0.23
3: C1-C2-C4-Si5 -92°; C2-C4-Si5-C6 -174°; C4-Si5-C6-C7 68°, 0.82
4: C1-C2-C4-Si5 0°; C2-C4-Si5-C6 -63°; C4-Si5-C6-C7 129°, 2.16
5: C1-C2-C4-Si5 0°; C2-C4-Si5-C6 180°; C4-Si5-C6-C7 89°, 2.18

**C=C(C)[SiH2]CC(F)(F)F**

1: C1-C2-Si4-C5 -117°; C2-Si4-C5-C6 -172°; Si4-C5-C6-F7 -177°, 0.00
2: C1-C2-Si4-C5 103°; C2-Si4-C5-C6 61°; Si4-C5-C6-F7 172°, 0.06

**C=C(C)[SiH2]CS**

1: C1-C2-Si4-C5 119°; C2-Si4-C5-S6 -58°; Si4-C5-S6-H16 36°, 0.00
2: C1-C2-Si4-C5 112°; C2-Si4-C5-S6 68°; Si4-C5-S6-H16 44°, 0.67
3: C1-C2-Si4-C5 116°; C2-Si4-C5-S6 -176°; Si4-C5-S6-H16 48°, 0.78
4: C1-C2-Si4-C5 112°; C2-Si4-C5-S6 67°; Si4-C5-S6-H16 179°, 1.26
5: C1-C2-Si4-C5 116°; C2-Si4-C5-S6 173°; Si4-C5-S6-H16 174°, 1.51